Conformers (calculated, gas phase, atoms numbered as in the SMILES, hydrogens last, from a machine-learned potential, ±0.4 kJ/mol)

**O=C(/C=C/[C@H](O)C(F)(F)F)c1ccncc1**

conformer: shape | energy above the lowest (kJ/mol)
- 1: O1-C2-C3-C4 13°; C3-C4-C5-O6 -2°; C4-C5-O6-H20 176°; C4-C5-C7-F8 -63°; O1-C2-C11-C12 -163° | 0.00
- 2: O1-C2-C3-C4 -8°; C3-C4-C5-O6 -10°; C4-C5-O6-H20 -63°; C4-C5-C7-F8 -174°; O1-C2-C11-C12 -17° | 2.76
- 3: O1-C2-C3-C4 154°; C3-C4-C5-O6 -9°; C4-C5-O6-H20 -60°; C4-C5-C7-F8 65°; O1-C2-C11-C12 144° | 5.27
- 4: O1-C2-C3-C4 -155°; C3-C4-C5-O6 1°; C4-C5-O6-H20 177°; C4-C5-C7-F8 59°; O1-C2-C11-C12 -143° | 5.85
- 5: O1-C2-C3-C4 154°; C3-C4-C5-O6 -131°; C4-C5-O6-H20 -179°; C4-C5-C7-F8 54°; O1-C2-C11-C12 146° | 7.05

**O=C(/C=C\[C@H](O)C(F)(F)F)c1ccncc1**

- 1: O1-C2-C3-C4 25°; C3-C4-C5-O6 -77°; C4-C5-O6-H20 73°; C4-C5-C7-F8 62°; O1-C2-C11-C12 -163°; hydrogen bond O6-H···O1 2.00 Å | 0.00
- 2: O1-C2-C3-C4 -23°; C3-C4-C5-O6 47°; C4-C5-O6-H20 -47°; C4-C5-C7-F8 -175°; O1-C2-C11-C12 160°; hydrogen bond O6-H···O1 1.74 Å | 5.02
- 3: O1-C2-C3-C4 15°; C3-C4-C5-O6 22°; C4-C5-O6-H20 -50°; C4-C5-C7-F8 -51°; O1-C2-C11-C12 -158°; hydrogen bond O6-H···O1 1.75 Å | 5.32

**C[C@H](Cc1ccc(F)cc1)OC(=O)CC=O**

- 1: C1-C2-C3-C4 -180°; C2-C3-C4-C5 -83°; C1-C2-O11-C12 -88°; C2-O11-C12-O13 4°; O11-C12-C14-C15 54° | 0.00
- 2: C1-C2-C3-C4 71°; C2-C3-C4-C5 -103°; C1-C2-O11-C12 -156°; C2-O11-C12-O13 1°; O11-C12-C14-C15 174° | 2.02
- 3: C1-C2-C3-C4 177°; C2-C3-C4-C5 -84°; C1-C2-O11-C12 -87°; C2-O11-C12-O13 2°; O11-C12-C14-C15 -173° | 2.65
- 4: C1-C2-C3-C4 179°; C2-C3-C4-C5 97°; C1-C2-O11-C12 -88°; C2-O11-C12-O13 2°; O11-C12-C14-C15 174° | 2.95
- 5: C1-C2-C3-C4 177°; C2-C3-C4-C5 -86°; C1-C2-O11-C12 -85°; C2-O11-C12-O13 1°; O11-C12-C14-C15 171° | 3.39

**O=C(Nc1ccccc1)NC1CCCCC1**

- 1: O1-C2-N3-C4 -176°; C2-N3-C4-C5 -53°; O1-C2-N10-C11 9°; C2-N10-C11-C12 -163°; N10 on C11 equatorial | 0.00
- 2: O1-C2-N3-C4 -1°; C2-N3-C4-C5 14°; O1-C2-N10-C11 -11°; C2-N10-C11-C12 164°; N10 on C11 equatorial | 0.88
- 3: O1-C2-N3-C4 0°; C2-N3-C4-C5 -6°; O1-C2-N10-C11 158°; C2-N10-C11-C12 -63°; N10 on C11 equatorial | 5.67
- 4: O1-C2-N3-C4 175°; C2-N3-C4-C5 -130°; O1-C2-N10-C11 -6°; C2-N10-C11-C12 -61°; N10 on C11 equatorial | 7.89
- 5: O1-C2-N3-C4 0°; C2-N3-C4-C5 14°; O1-C2-N10-C11 -8°; C2-N10-C11-C12 -60°; N10 on C11 equatorial | 9.23

**OCC/C=C/C=C/C=C/C(F)F**

- 1: H13-O1-C2-C3 52°; O1-C2-C3-C4 -64°; C2-C3-C4-C5 107°; C4-C5-C6-C7 -179°; C6-C7-C8-C9 -179° | 0.00
- 2: H13-O1-C2-C3 -70°; O1-C2-C3-C4 -62°; C2-C3-C4-C5 -125°; C4-C5-C6-C7 180°; C6-C7-C8-C9 180° | 2.73
- 3: H13-O1-C2-C3 -64°; O1-C2-C3-C4 -180°; C2-C3-C4-C5 116°; C4-C5-C6-C7 -179°; C6-C7-C8-C9 -179° | 3.32
- 4: H13-O1-C2-C3 176°; O1-C2-C3-C4 70°; C2-C3-C4-C5 -7°; C4-C5-C6-C7 180°; C6-C7-C8-C9 -180° | 5.67
- 5: H13-O1-C2-C3 -66°; O1-C2-C3-C4 -174°; C2-C3-C4-C5 -116°; C4-C5-C6-C7 180°; C6-C7-C8-C9 -180° | 5.76

**OCC/C=C/C=C/C=C\C(F)F**

- 1: H13-O1-C2-C3 -53°; O1-C2-C3-C4 64°; C2-C3-C4-C5 -105°; C4-C5-C6-C7 -179°; C6-C7-C8-C9 180° | 0.00
- 2: H13-O1-C2-C3 -179°; O1-C2-C3-C4 63°; C2-C3-C4-C5 121°; C4-C5-C6-C7 -180°; C6-C7-C8-C9 180° | 3.50
- 3: H13-O1-C2-C3 -179°; O1-C2-C3-C4 -177°; C2-C3-C4-C5 -117°; C4-C5-C6-C7 180°; C6-C7-C8-C9 -180° | 4.89
- 4: H13-O1-C2-C3 -55°; O1-C2-C3-C4 64°; C2-C3-C4-C5 -104°; C4-C5-C6-C7 -178°; C6-C7-C8-C9 39° | 7.51
- 5: H13-O1-C2-C3 53°; O1-C2-C3-C4 -64°; C2-C3-C4-C5 107°; C4-C5-C6-C7 -179°; C6-C7-C8-C9 38° | 7.80